# Bond dissociation enthalpy by substituent (calculated, gas phase, 298.15 K, from a machine-learned potential, ±0.4 kcal/mol)

substituent: molecule; product; bond dissociation enthalpy (kcal/mol)
4-fluorophenyl: NC(CO)Cc1ccc(F)cc1; NC([CH]c1ccc(F)cc1)CO + [H]; 89.2
methoxy: COCC(N)CO; CO[CH]C(N)CO + [H]; 95.8
acetamido: CC(=O)NCC(N)CO; CC(=O)N[CH]C(N)CO + [H]; 97.2
nitro: NC(CO)C[N+](=O)[O-]; NC([CH][N+](=O)[O-])CO + [H]; 97.4
chloro: NC(CO)CCl; NC([CH]Cl)CO + [H]; 98.4
ethyl: CCCC(N)CO; CC[CH]C(N)CO + [H]; 99.1
hydroxymethyl: NC(CO)CCO; NC([CH]CO)CO + [H]; 99.4
bromo: NC(CO)CBr; NC([CH]Br)CO + [H]; 99.4
H: CC(N)CO; [CH2]C(N)CO + [H]; 101.8
trifluoromethyl: NC(CO)CC(F)(F)F; NC([CH]C(F)(F)F)CO + [H]; 102.3